## Computed bond lengths and angles of C=C(C)C[C@@](N)(C#N)NC(C)=O (isolated molecules, atoms numbered as in the SMILES, hydrogens last)

| bond | length (Å) |
| --- | --- |
| C1=C2 | 1.338 |
| C2-C3 | 1.499 |
| C2-C4 | 1.506 |
| C4-C5 | 1.545 |
| C5-N6 | 1.453 |
| C5-C7 | 1.491 |
| C7#N8 | 1.157 |
| C5-N9 | 1.444 |
| N9-C10 | 1.364 |
| C10-C11 | 1.506 |
| C10=O12 | 1.218 |

| angle | value (degrees) |
| --- | --- |
| C1-C2-C3 | 122.1 |
| C1-C2-C4 | 119.6 |
| C3-C2-C4 | 118.3 |
| C2-C4-C5 | 114.4 |
| C4-C5-N6 | 110.8 |
| C4-C5-C7 | 106.5 |
| C4-C5-N9 | 108.6 |
| N6-C5-C7 | 111.7 |
| N6-C5-N9 | 110.4 |
| C7-C5-N9 | 108.8 |
| C5-C7-N8 | 174.8 |
| C5-N9-C10 | 121.5 |
| N9-C10-C11 | 115.6 |
| N9-C10-O12 | 121.7 |